Relaxed molecules: calculated positions (Å); atoms in the order of the SMILES, hydrogens last

CP(C)[C@H]1CC[C@H](C(=O)O)C1=O

25
CP(C)[C@H]1CC[C@H](C(=O)O)C1=O
C -1.775 -1.936 -1.478
P -1.916 -0.694 -0.139
C -2.900 0.582 -1.021
C -0.255 0.124 -0.278
C -0.163 1.473 0.450
C 1.305 1.592 0.881
C 1.676 0.167 1.272
C 3.165 -0.139 1.285
O 3.989 0.722 1.420
O 3.494 -1.429 1.175
C 0.842 -0.708 0.345
O 1.044 -1.889 0.150
H -1.057 -2.700 -1.189
H -1.459 -1.483 -2.418
H -2.747 -2.408 -1.622
H -2.461 0.842 -1.986
H -2.986 1.480 -0.411
H -3.905 0.193 -1.185
H 0.001 0.236 -1.339
H -0.483 2.303 -0.174
H -0.807 1.455 1.334
H 1.929 1.905 0.043
H 1.459 2.301 1.688
H 1.308 -0.056 2.282
H 2.702 -1.937 0.917

Double bonds: C8=O9, C11=O12

C7 [C@H]: H24, C8, C11 anticlockwise seen from C6

COC(=O)CO/C=C\N(C)C

24
COC(=O)CO/C=C\N(C)C
C -2.475 -1.292 -1.350
O -2.056 -0.894 -0.041
C -1.616 0.371 0.035
O -1.585 1.138 -0.889
C -1.257 0.696 1.466
O -0.609 1.936 1.600
C 0.676 2.046 1.188
C 1.464 1.192 0.530
N 1.097 -0.094 0.040
C 1.845 -1.143 0.718
C 1.320 -0.159 -1.399
H -2.831 -2.310 -1.246
H -3.266 -0.641 -1.710
H -1.637 -1.247 -2.040
H -2.184 0.784 2.034
H -0.665 -0.118 1.879
H 1.074 3.008 1.474
H 2.481 1.533 0.333
H 2.930 -1.042 0.571
H 1.643 -1.106 1.786
H 1.534 -2.115 0.335
H 0.705 0.591 -1.891
H 1.034 -1.146 -1.762
H 2.374 0.013 -1.661

Double bonds: C3=O4, C7=C8

C7=C8 Z: O6 and N9 on the same side

N#CC/C=N/CB(O)O

16
N#CC/C=N/CB(O)O
N -4.366 1.028 -0.309
C -3.373 0.575 -0.691
C -2.107 -0.007 -1.138
C -1.086 -0.012 -0.033
N 0.084 0.423 -0.241
C 1.048 0.341 0.846
B 2.371 -0.389 0.349
O 2.588 -0.583 -0.972
O 3.336 -0.826 1.203
H -2.303 -1.030 -1.465
H -1.717 0.554 -1.985
H -1.402 -0.413 0.934
H 0.622 -0.122 1.745
H 1.324 1.366 1.115
H 1.853 -0.228 -1.479
H 3.128 -0.676 2.124

Double bond: C4=N5
Triple bond: N1#C2

C4=N5 E: C3 and C6 on opposite sides

C=C[C@H](OC)OC(=O)Cc1ccc(OC)cc1

33
C=C[C@H](OC)OC(=O)Cc1ccc(OC)cc1
C -1.077 3.755 2.939
C -1.253 3.622 1.628
C -1.541 2.322 0.952
O -1.451 1.280 1.850
C -1.868 0.034 1.308
O -0.541 2.157 -0.082
C -0.960 1.730 -1.293
O -2.112 1.643 -1.630
C 0.220 1.311 -2.135
C 0.621 -0.084 -1.718
C -0.046 -1.196 -2.239
C 0.256 -2.475 -1.806
C 1.237 -2.668 -0.831
O 1.464 -3.958 -0.470
C 2.443 -4.185 0.524
C 1.913 -1.572 -0.302
C 1.594 -0.290 -0.749
H -1.129 2.899 3.594
H -0.879 4.724 3.373
H -1.202 4.475 0.964
H -2.512 2.330 0.451
H -1.896 -0.667 2.136
H -2.860 0.118 0.861
H -1.162 -0.325 0.558
H 1.043 2.005 -1.978
H -0.087 1.332 -3.177
H -0.816 -1.053 -2.986
H -0.255 -3.339 -2.204
H 2.469 -5.258 0.677
H 2.176 -3.690 1.460
H 3.425 -3.839 0.198
H 2.676 -1.695 0.449
H 2.108 0.560 -0.321

Double bonds: C1=C2, C7=O8
Aromatic bonds: C10:C11, C10:C17, C11:C12, C12:C13, C13:C16, C16:C17

C3 [C@H]: H21, O4, O6 anticlockwise seen from C2